**Bonds broken and formed, computed (isolated molecules, 298.15 K, bond dissociation enthalpies in kcal/mol, machine-learned potential, ±0.6 kcal/mol)**

N#Cc1cscc1Cc1ccccc1 + methane (C) -> ethylbenzene (CCc1ccccc1) + N#Cc1ccsc1
Broken: C-C in N#Cc1cscc1Cc1ccccc1 96.4, C-H in methane (C) 104.7
Formed: C-C in ethylbenzene (CCc1ccccc1) 77.5, C-H in N#Cc1ccsc1 117.3
ΔH = 201.1 - 194.8 = 6.3 kcal/mol

NC(=O)c1cscc1C(=O)O + chloromethane (CCl) -> acetic acid (CC(=O)O) + NC(=O)c1cscc1Cl
Broken: C-C in NC(=O)c1cscc1C(=O)O 108.7, C-Cl in chloromethane (CCl) 83.6
Formed: C-C in acetic acid (CC(=O)O) 93.8, C-Cl in NC(=O)c1cscc1Cl 96.4
ΔH = 192.3 - 190.2 = 2.1 kcal/mol